Computed molecules in contact (gas phase, best geometry found, against the relaxed molecules far apart, from a machine-learned potential, ±0.004 eV)

| pair | energy gained on contact (eV) | closest contact |
| --- | --- | --- |
| CPC with ethylene, C=C | 0.078 | H···H 2.60 Å |
| C=NC[N+](=O)[O-] with methanethiol, CS | 0.229 | O···H 2.59 Å |
| N=C(N)CCF with acetamide, CC(N)=O | 0.498 | N···H 1.95 Å |

16
CPC and C=C, energy gained on contact 0.078 eV
C 0.8546 -1.7235 0.2672
P 1.4902 -0.4963 -0.9506
C 1.6970 0.9539 0.1634
H 1.4617 -1.7721 1.1695
H -0.1612 -1.4419 0.5441
H 0.8153 -2.7100 -0.1914
H 2.8372 -0.9247 -0.9482
H 2.2346 0.7063 1.0773
H 0.7077 1.3288 0.4238
H 2.2290 1.7459 -0.3608
C -2.1202 0.7664 -0.8174
C -2.6005 0.6763 0.4206
H -2.3681 1.6020 -1.4564
H -1.4644 0.0137 -1.2328
H -2.3578 -0.1582 1.0637
H -3.2551 1.4334 0.8281

16
C=NC[N+](=O)[O-] and CS, energy gained on contact 0.229 eV
C -2.4926 -0.7203 -0.8214
N -2.0950 -1.0493 0.3379
C -1.3517 -0.0450 1.0398
N 0.0100 -0.5645 1.4129
O 0.4483 -1.5376 0.8317
O 0.6043 0.0891 2.2570
H -3.0824 -1.4292 -1.3898
H -2.2653 0.2457 -1.2778
H -1.1396 0.8594 0.4644
H -1.8308 0.2010 1.9822
C 2.5720 0.8797 -0.5638
S 1.0851 0.8252 -1.5987
H 2.3856 0.4490 0.4152
H 2.8230 1.9307 -0.4505
H 3.3951 0.3693 -1.0527
H 0.9338 -0.5034 -1.5865

22
N=C(N)CCF and CC(N)=O, energy gained on contact 0.498 eV
N -0.3953 1.8420 -0.8200
C -0.6807 1.8969 0.4298
N -0.6653 3.0282 1.2034
C -1.1159 0.6494 1.1460
C -0.1366 0.2082 2.2112
F -0.1704 1.1140 3.2853
H -0.1074 2.7529 -1.1725
H -0.6022 2.8930 2.1981
H -0.1795 3.8301 0.8428
H -1.2016 -0.1520 0.4191
H -2.0900 0.8158 1.6091
H -0.4072 -0.7677 2.6043
H 0.8812 0.1747 1.8353
C 1.1126 -3.0713 -1.8753
C 0.7276 -1.7819 -1.1873
N 0.3011 -0.7947 -2.0028
O 0.8004 -1.6499 0.0274
H 1.9617 -2.9051 -2.5371
H 1.3809 -3.8048 -1.1236
H 0.2859 -3.4490 -2.4757
H 0.2529 -0.9491 -2.9912
H 0.0476 0.1201 -1.6262